Conformers, computed (gas phase, atoms numbered as in the SMILES, hydrogens last, from a machine-learned potential, ±0.4 kJ/mol)

CCSCCCO:

| conformer | shape | energy above the lowest (kJ/mol) |
| --- | --- | --- |
| 1 | C1-C2-S3-C4 -62°; C2-S3-C4-C5 -60°; S3-C4-C5-C6 -59°; C4-C5-C6-O7 77°; C5-C6-O7-H19 -62° | 0.00 |
| 2 | C1-C2-S3-C4 -72°; C2-S3-C4-C5 -177°; S3-C4-C5-C6 -52°; C4-C5-C6-O7 -49°; C5-C6-O7-H19 79° | 5.09 |
| 3 | C1-C2-S3-C4 67°; C2-S3-C4-C5 164°; S3-C4-C5-C6 -70°; C4-C5-C6-O7 77°; C5-C6-O7-H19 -57° | 5.59 |
| 4 | C1-C2-S3-C4 -76°; C2-S3-C4-C5 -99°; S3-C4-C5-C6 63°; C4-C5-C6-O7 59°; C5-C6-O7-H19 174° | 6.34 |
| 5 | C1-C2-S3-C4 -58°; C2-S3-C4-C5 -64°; S3-C4-C5-C6 178°; C4-C5-C6-O7 -64°; C5-C6-O7-H19 180° | 6.75 |

19
CCSCCCO conformer 1, 0.00 kJ/mol
C -0.351 2.350 -0.942
C 0.792 1.586 -0.297
S 1.197 0.029 -1.125
C -0.355 -0.892 -0.941
C -0.828 -1.144 0.486
C 0.153 -1.921 1.352
O 1.231 -1.135 1.827
H -0.495 3.306 -0.439
H -0.145 2.537 -1.994
H -1.287 1.798 -0.871
H 1.717 2.160 -0.352
H 0.597 1.386 0.756
H -0.152 -1.842 -1.437
H -1.130 -0.388 -1.518
H -1.069 -0.204 0.986
H -1.759 -1.714 0.421
H -0.357 -2.290 2.240
H 0.522 -2.791 0.798
H 1.717 -0.834 1.050

19
CCSCCCO conformer 2, 5.09 kJ/mol
C -0.846 2.453 0.780
C -1.676 1.196 0.976
S -0.719 -0.337 0.966
C -0.300 -0.422 -0.795
C 0.475 -1.696 -1.105
C 1.680 -1.902 -0.196
O 2.496 -0.745 -0.103
H -1.484 3.337 0.814
H -0.338 2.448 -0.183
H -0.093 2.541 1.561
H -2.170 1.211 1.947
H -2.454 1.113 0.217
H -1.225 -0.389 -1.372
H 0.304 0.444 -1.062
H 0.809 -1.639 -2.142
H -0.181 -2.565 -1.015
H 1.351 -2.213 0.799
H 2.311 -2.692 -0.596
H 2.060 -0.144 0.508

19
CCSCCCO conformer 3, 5.59 kJ/mol
C 2.685 -1.020 0.694
C 2.138 0.316 0.222
S 0.743 0.173 -0.919
C -0.504 -0.525 0.200
C -1.911 -0.403 -0.376
C -2.445 1.021 -0.436
O -1.921 1.792 -1.500
H 3.541 -0.867 1.352
H 3.002 -1.626 -0.152
H 1.935 -1.580 1.250
H 1.830 0.937 1.063
H 2.895 0.869 -0.334
H -0.266 -1.571 0.385
H -0.444 0.013 1.148
H -2.575 -0.988 0.263
H -1.954 -0.844 -1.374
H -3.522 0.997 -0.595
H -2.266 1.515 0.527
H -0.961 1.791 -1.416

19
CCSCCCO conformer 4, 6.34 kJ/mol
C 1.702 1.317 -1.573
C 0.221 1.228 -1.251
S -0.178 1.695 0.454
C 0.359 0.214 1.353
C -0.774 -0.744 1.702
C -1.474 -1.327 0.498
O -0.505 -2.023 -0.283
H 2.283 0.652 -0.936
H 1.884 1.029 -2.610
H 2.068 2.331 -1.424
H -0.351 1.919 -1.870
H -0.158 0.223 -1.432
H 0.840 0.564 2.265
H 1.117 -0.291 0.756
H -0.367 -1.561 2.303
H -1.515 -0.223 2.310
H -2.261 -2.010 0.826
H -1.934 -0.525 -0.086
H -0.958 -2.467 -1.001

CCSCCl:

| conformer | shape | energy above the lowest (kJ/mol) |
| --- | --- | --- |
| 1 | C1-C2-S3-C4 67°; C2-S3-C4-Cl5 65° | 0.00 |
| 2 | C1-C2-S3-C4 -176°; C2-S3-C4-Cl5 -68° | 1.10 |
| 3 | C1-C2-S3-C4 81°; C2-S3-C4-Cl5 -80° | 4.20 |
| 4 | C1-C2-S3-C4 85°; C2-S3-C4-Cl5 -78° | 4.22 |
| 5 | C1-C2-S3-C4 -180°; C2-S3-C4-Cl5 180° | 13.93 |

12
CCSCCl conformer 1, 0.00 kJ/mol
C 1.291 -0.648 -0.521
C 0.491 -0.629 0.769
S -0.198 0.985 1.202
C -1.384 1.194 -0.109
Cl -2.730 0.008 -0.084
H 0.665 -0.416 -1.382
H 1.714 -1.639 -0.683
H 2.103 0.075 -0.484
H -0.328 -1.346 0.746
H 1.123 -0.879 1.621
H -1.821 2.180 0.013
H -0.927 1.113 -1.089

12
CCSCCl conformer 2, 1.10 kJ/mol
C 1.873 0.621 -0.285
C 0.401 0.492 0.068
S -0.179 -1.160 -0.384
C -1.900 -0.983 0.027
Cl -2.234 -0.829 1.784
H 2.233 1.613 -0.016
H 2.033 0.477 -1.352
H 2.468 -0.114 0.253
H 0.240 0.630 1.136
H -0.196 1.227 -0.472
H -2.324 -0.101 -0.442
H -2.416 -1.873 -0.318

12
CCSCCl conformer 3, 4.20 kJ/mol
C -1.360 0.240 0.809
C -0.570 -0.905 0.197
S 0.169 -0.547 -1.415
C 1.632 0.348 -0.944
Cl 1.399 2.085 -0.539
H -1.826 -0.086 1.739
H -2.141 0.571 0.127
H -0.719 1.091 1.024
H 0.225 -1.247 0.861
H -1.219 -1.760 0.007
H 2.099 -0.110 -0.077
H 2.311 0.322 -1.789

12
CCSCCl conformer 4, 4.22 kJ/mol
C 0.754 -1.407 -0.313
C 1.049 0.078 -0.182
S -0.179 1.166 -0.948
C -1.390 1.301 0.347
Cl -2.492 -0.107 0.547
H 1.582 -1.986 0.097
H 0.627 -1.680 -1.359
H -0.155 -1.676 0.219
H 1.153 0.378 0.861
H 1.982 0.331 -0.684
H -0.910 1.452 1.308
H -2.020 2.150 0.108

CCSCN:

| conformer | shape | energy above the lowest (kJ/mol) |
| --- | --- | --- |
| 1 | C1-C2-S3-C4 70°; C2-S3-C4-N5 66°; S3-C4-N5-H13 50° | 0.00 |
| 2 | C1-C2-S3-C4 179°; C2-S3-C4-N5 -69°; S3-C4-N5-H13 -52° | 0.70 |
| 3 | C1-C2-S3-C4 -72°; C2-S3-C4-N5 -62°; S3-C4-N5-H13 -64° | 3.03 |
| 4 | C1-C2-S3-C4 -63°; C2-S3-C4-N5 93°; S3-C4-N5-H13 -55° | 3.73 |
| 5 | C1-C2-S3-C4 -180°; C2-S3-C4-N5 -180°; S3-C4-N5-H13 59° | 4.69 |

14
CCSCN conformer 1, 0.00 kJ/mol
C -0.305 0.855 1.631
C 0.738 -0.083 1.048
S 0.053 -1.528 0.206
C -0.690 -0.741 -1.262
N 0.205 -0.119 -2.207
H -0.946 0.325 2.332
H 0.177 1.681 2.155
H -0.937 1.282 0.854
H 1.406 0.442 0.363
H 1.365 -0.499 1.836
H -1.226 -1.554 -1.748
H -1.426 -0.008 -0.939
H 0.950 -0.756 -2.458
H 0.636 0.704 -1.810

14
CCSCN conformer 2, 0.70 kJ/mol
C -1.650 -0.487 -1.571
C -0.345 -0.199 -0.846
S -0.665 0.834 0.602
C 1.033 0.978 1.247
N 1.639 -0.209 1.802
H -2.121 0.436 -1.905
H -2.348 -1.006 -0.915
H -1.468 -1.114 -2.442
H 0.116 -1.133 -0.525
H 0.354 0.324 -1.500
H 0.968 1.743 2.018
H 1.668 1.360 0.450
H 1.032 -0.620 2.499
H 1.788 -0.907 1.086

14
CCSCN conformer 3, 3.03 kJ/mol
C -1.216 1.330 0.722
C -0.656 -0.009 1.168
S 1.140 -0.146 1.000
C 1.280 -0.276 -0.791
N 0.598 -1.458 -1.292
H -1.042 1.494 -0.341
H -2.293 1.363 0.888
H -0.755 2.148 1.271
H -0.848 -0.178 2.227
H -1.100 -0.831 0.611
H 0.843 0.603 -1.262
H 2.358 -0.252 -0.974
H 1.040 -2.292 -0.926
H 0.651 -1.496 -2.302

14
CCSCN conformer 4, 3.73 kJ/mol
C 0.909 0.084 1.394
C 1.049 1.048 0.227
S -0.464 1.331 -0.723
C -0.775 -0.347 -1.376
N -1.637 -1.223 -0.615
H 0.714 -0.930 1.046
H 0.095 0.387 2.050
H 1.831 0.055 1.974
H 1.334 2.038 0.581
H 1.828 0.715 -0.459
H 0.198 -0.819 -1.513
H -1.211 -0.201 -2.361
H -1.306 -1.309 0.336
H -2.567 -0.830 -0.560

CCSCNC(C)=O:

| conformer | shape | energy above the lowest (kJ/mol) |
| --- | --- | --- |
| 1 | C1-C2-S3-C4 -69°; C2-S3-C4-N5 -65°; S3-C4-N5-C6 106°; C4-N5-C6-C7 -177° | 0.00 |
| 2 | C1-C2-S3-C4 69°; C2-S3-C4-N5 66°; S3-C4-N5-C6 -106°; C4-N5-C6-C7 175° | 0.56 |
| 3 | C1-C2-S3-C4 179°; C2-S3-C4-N5 67°; S3-C4-N5-C6 -103°; C4-N5-C6-C7 175° | 3.36 |
| 4 | C1-C2-S3-C4 -74°; C2-S3-C4-N5 84°; S3-C4-N5-C6 -113°; C4-N5-C6-C7 178° | 5.91 |
| 5 | C1-C2-S3-C4 -67°; C2-S3-C4-N5 -57°; S3-C4-N5-C6 -72°; C4-N5-C6-C7 -15° | 15.14 |

19
CCSCNC(C)=O conformer 1, 0.00 kJ/mol
C -1.244 1.929 -1.089
C -0.269 0.950 -1.719
S -0.937 -0.713 -1.972
C -1.071 -1.274 -0.257
N 0.196 -1.405 0.414
C 0.609 -0.512 1.358
C 1.993 -0.755 1.906
O -0.101 0.392 1.763
H -0.788 2.917 -1.029
H -2.153 2.001 -1.683
H -1.501 1.626 -0.077
H 0.644 0.867 -1.129
H 0.020 1.272 -2.719
H -1.575 -2.237 -0.312
H -1.675 -0.588 0.328
H 0.871 -2.041 0.028
H 2.625 -1.316 1.221
H 2.452 0.202 2.132
H 1.904 -1.316 2.835

19
CCSCNC(C)=O conformer 2, 0.56 kJ/mol
C -1.017 -1.097 2.059
C -0.994 -1.593 0.624
S -2.116 -0.712 -0.489
C -1.298 0.900 -0.566
N -0.008 0.870 -1.202
C 1.152 0.973 -0.489
C 2.409 0.815 -1.309
O 1.169 1.208 0.706
H -0.388 -1.734 2.681
H -0.626 -0.084 2.128
H -2.030 -1.116 2.456
H -1.322 -2.630 0.562
H 0.012 -1.546 0.206
H -1.156 1.307 0.431
H -1.984 1.541 -1.117
H 0.041 0.538 -2.149
H 2.352 -0.054 -1.963
H 2.553 1.698 -1.931
H 3.253 0.714 -0.637

19
CCSCNC(C)=O conformer 3, 3.36 kJ/mol
C -0.975 2.088 -2.137
C -0.591 1.352 -0.865
S 1.170 1.609 -0.534
C 1.317 0.683 1.012
N 1.131 -0.738 0.871
C -0.031 -1.349 1.243
C -0.115 -2.823 0.934
O -0.935 -0.754 1.801
H -0.391 1.733 -2.985
H -2.029 1.926 -2.358
H -0.808 3.159 -2.034
H -1.160 1.713 -0.010
H -0.777 0.283 -0.965
H 2.314 0.898 1.390
H 0.576 1.033 1.724
H 1.781 -1.248 0.301
H -0.255 -3.361 1.868
H -0.992 -2.997 0.316
H 0.768 -3.207 0.427

19
CCSCNC(C)=O conformer 4, 5.91 kJ/mol
C -1.558 -1.340 -0.558
C -0.550 -1.593 -1.666
S 1.177 -1.723 -1.140
C 1.595 -0.000 -0.787
N 1.224 0.469 0.525
C 0.267 1.417 0.716
C -0.034 1.752 2.155
O -0.309 1.965 -0.208
H -2.570 -1.417 -0.957
H -1.446 -2.073 0.240
H -1.443 -0.342 -0.143
H -0.609 -0.825 -2.436
H -0.744 -2.552 -2.147
H 1.114 0.653 -1.510
H 2.674 0.063 -0.913
H 1.591 -0.015 1.324
H -1.096 1.593 2.330
H 0.175 2.807 2.313
H 0.542 1.160 2.863

CCSCOC:

| conformer | shape | energy above the lowest (kJ/mol) |
| --- | --- | --- |
| 1 | C1-C2-S3-C4 -69°; C2-S3-C4-O5 -60°; S3-C4-O5-C6 -70° | 0.00 |
| 2 | C1-C2-S3-C4 -82°; C2-S3-C4-O5 69°; S3-C4-O5-C6 68° | 0.56 |
| 3 | C1-C2-S3-C4 179°; C2-S3-C4-O5 67°; S3-C4-O5-C6 70° | 0.69 |
| 4 | C1-C2-S3-C4 -77°; C2-S3-C4-O5 -103°; S3-C4-O5-C6 66° | 8.14 |
| 5 | C1-C2-S3-C4 65°; C2-S3-C4-O5 63°; S3-C4-O5-C6 -178° | 9.05 |

16
CCSCOC conformer 1, 0.00 kJ/mol
C 0.163 1.094 -2.140
C -0.627 1.186 -0.846
S 0.390 1.242 0.649
C 1.033 -0.451 0.634
O 0.058 -1.453 0.697
C -0.589 -1.517 1.953
H 0.694 0.146 -2.212
H -0.509 1.160 -2.996
H 0.891 1.900 -2.207
H -1.211 2.105 -0.812
H -1.320 0.351 -0.747
H 1.717 -0.502 1.486
H 1.589 -0.623 -0.283
H 0.135 -1.706 2.750
H -1.121 -0.590 2.171
H -1.292 -2.343 1.901

16
CCSCOC conformer 2, 0.56 kJ/mol
C 1.994 0.053 -0.117
C 1.261 -1.153 -0.681
S -0.373 -0.776 -1.362
C -1.355 -0.755 0.157
O -1.106 0.299 1.044
C -1.511 1.556 0.537
H 1.447 0.475 0.723
H 2.989 -0.235 0.225
H 2.102 0.823 -0.879
H 1.818 -1.593 -1.508
H 1.135 -1.930 0.075
H -1.158 -1.671 0.709
H -2.397 -0.748 -0.181
H -0.929 1.831 -0.344
H -2.572 1.542 0.273
H -1.345 2.281 1.328

16
CCSCOC conformer 3, 0.69 kJ/mol
C 2.730 0.131 -0.295
C 1.323 0.597 0.038
S 0.398 -0.770 0.781
C -1.164 0.089 1.082
O -1.862 0.475 -0.068
C -2.414 -0.624 -0.768
H 2.707 -0.707 -0.990
H 3.299 0.939 -0.753
H 3.254 -0.190 0.604
H 1.344 1.423 0.749
H 0.795 0.925 -0.856
H -0.960 1.000 1.639
H -1.759 -0.591 1.699
H -1.631 -1.291 -1.133
H -3.091 -1.190 -0.123
H -2.970 -0.217 -1.606

16
CCSCOC conformer 4, 8.14 kJ/mol
C -1.310 -1.145 -1.537
C -0.277 -1.336 -0.440
S -0.793 -0.672 1.166
C -0.517 1.105 0.922
O 0.630 1.621 1.535
C 1.828 1.114 0.991
H -0.965 -1.595 -2.469
H -1.498 -0.088 -1.724
H -2.254 -1.608 -1.256
H -0.102 -2.396 -0.260
H 0.681 -0.895 -0.714
H -0.506 1.293 -0.157
H -1.357 1.626 1.371
H 2.644 1.630 1.488
H 1.916 0.040 1.170
H 1.880 1.306 -0.086

CCSCOC(C)=O:

| conformer | shape | energy above the lowest (kJ/mol) |
| --- | --- | --- |
| 1 | C1-C2-S3-C4 -72°; C2-S3-C4-O5 -69°; S3-C4-O5-C6 177°; C4-O5-C6-C7 180° | 0.00 |
| 2 | C1-C2-S3-C4 -177°; C2-S3-C4-O5 -70°; S3-C4-O5-C6 -177°; C4-O5-C6-C7 -180° | 0.36 |
| 3 | C1-C2-S3-C4 75°; C2-S3-C4-O5 -79°; S3-C4-O5-C6 -177°; C4-O5-C6-C7 179° | 0.64 |
| 4 | C1-C2-S3-C4 -70°; C2-S3-C4-O5 -172°; S3-C4-O5-C6 -180°; C4-O5-C6-C7 179° | 12.86 |
| 5 | C1-C2-S3-C4 179°; C2-S3-C4-O5 180°; S3-C4-O5-C6 180°; C4-O5-C6-C7 -180° | 12.93 |

18
CCSCOC(C)=O conformer 1, 0.00 kJ/mol
C -0.896 -1.864 -1.888
C 0.192 -0.814 -2.025
S 1.631 -1.088 -0.962
C 0.922 -0.693 0.621
O 0.653 0.718 0.689
C 0.054 1.118 1.830
C -0.180 2.598 1.819
O -0.232 0.366 2.725
H -1.714 -1.649 -2.575
H -1.308 -1.884 -0.881
H -0.505 -2.855 -2.113
H 0.599 -0.809 -3.035
H -0.186 0.188 -1.824
H 1.646 -0.969 1.384
H -0.001 -1.239 0.802
H -0.675 2.892 0.897
H -0.779 2.874 2.679
H 0.779 3.111 1.857

18
CCSCOC(C)=O conformer 2, 0.36 kJ/mol
C -0.814 -0.646 -3.243
C -0.378 -0.033 -1.923
S -1.739 -0.148 -0.735
C -0.999 0.711 0.635
O 0.055 -0.087 1.200
C 0.640 0.459 2.287
C 1.725 -0.430 2.815
O 0.312 1.520 2.750
H -1.669 -0.113 -3.656
H -0.000 -0.600 -3.965
H -1.094 -1.690 -3.112
H -0.120 1.018 -2.048
H 0.483 -0.558 -1.514
H -1.772 0.883 1.381
H -0.590 1.670 0.322
H 2.480 -0.583 2.047
H 2.170 0.030 3.690
H 1.310 -1.403 3.070

18
CCSCOC(C)=O conformer 3, 0.64 kJ/mol
C -1.085 -0.688 1.975
C -1.506 0.761 1.796
S -0.174 1.881 1.304
C 0.012 1.444 -0.410
O 0.777 0.232 -0.551
C 1.012 -0.126 -1.830
C 1.824 -1.384 -1.893
O 0.612 0.502 -2.776
H -0.711 -1.103 1.042
H -0.293 -0.767 2.717
H -1.933 -1.287 2.306
H -1.873 1.175 2.735
H -2.310 0.857 1.065
H 0.535 2.259 -0.907
H -0.959 1.311 -0.883
H 1.319 -2.178 -1.347
H 2.788 -1.218 -1.416
H 1.964 -1.670 -2.929

18
CCSCOC(C)=O conformer 4, 12.86 kJ/mol
C -1.711 1.924 -1.791
C -0.845 2.431 -0.649
S 0.709 1.533 -0.432
C 0.014 -0.010 0.187
O 1.138 -0.792 0.586
C 0.816 -2.005 1.085
C 2.047 -2.769 1.464
O -0.319 -2.387 1.198
H -1.160 1.950 -2.728
H -2.038 0.900 -1.619
H -2.602 2.543 -1.893
H -1.387 2.419 0.298
H -0.538 3.460 -0.830
H -0.546 -0.543 -0.578
H -0.635 0.180 1.042
H 1.763 -3.739 1.855
H 2.607 -2.211 2.212
H 2.687 -2.886 0.592